## Conformers of CN1CC[C@@H]2N[C@@H]3CCCC[C@@H]3[C@H]2[C@@H](CN[C@H]2CCCN2)C1, calculated (isolated molecules, atoms numbered as in the SMILES, hydrogens last, machine-learned potential, ±0.004 eV)

conformer: shape | ΔE (eV)
1: C13-C14-C15-N16 -85°; C14-C15-N16-C17 176°; C15-N16-C17-C18 175°; N6 on C7 axial; C13 on C12 equatorial | 0.000
2: C13-C14-C15-N16 -174°; C14-C15-N16-C17 177°; C15-N16-C17-C18 172°; N6 on C7 axial; C13 on C12 equatorial | 0.033
3: C13-C14-C15-N16 -84°; C14-C15-N16-C17 178°; C15-N16-C17-C18 63°; N6 on C7 axial; C13 on C12 equatorial | 0.077
4: C13-C14-C15-N16 61°; C14-C15-N16-C17 -173°; C15-N16-C17-C18 -72°; N6 on C7 axial; C13 on C12 equatorial | 0.116
5: C13-C14-C15-N16 47°; C14-C15-N16-C17 85°; C15-N16-C17-C18 53°; N6 on C7 axial; C13 on C12 equatorial | 0.202